Isomers (computed, gas phase, 298.15 K)

**C12H23NOS2 (±3 kJ/mol)**

| isomer | ΔH relative to the lowest isomer listed (kJ/mol) |
| --- | --- |
| CN(C)[C@H]1SC[C@H]2CCCC[C@@H](O)C[C@H]2S1 | 42.3 |
| CCO[C@H]1CC[C@@H]2CCSSC[C@H]2[C@@H]1NC | 0.0 |

**C6H11NO4S (±2 kJ/mol)**

| isomer | ΔH relative to the lowest isomer listed (kJ/mol) |
| --- | --- |
| CC(=O)CC/C(=N\O)S(C)(=O)=O | 180.7 |
| CC(=O)C/C(CS(C)(=O)=O)=N\O | 149.7 |
| CO[C@](O)(CC#N)CS(C)(=O)=O | 52.1 |
| C=C[C@H](N)OC(=O)CS(C)(=O)=O | 49.2 |
| CS(=O)(=O)[C@H]1C(=O)OC[C@@H]1CN | 0.0 |

**C10H18O2 (±2 kJ/mol)**

| isomer | ΔH relative to the lowest isomer listed (kJ/mol) |
| --- | --- |
| C=CCCC(=O)C[C@H](O)C(C)C | 50.6 |
| CC(=O)C[C@H](C=O)CC(C)(C)C | 0.0 |

**C14H23N5O (±1.3 kJ/mol)**

| isomer | ΔH relative to the lowest isomer listed (kJ/mol) |
| --- | --- |
| C=C[C@]1(NC(=O)c2nn[nH]c2C)CCCC[C@@H](NC)C1 | 2.7 |
| C=C[C@]1(NC(=O)c2nn[nH]c2C)CCCC[C@H](NC)C1 | 0.0 |

**C13H21N3S (±1.1 kJ/mol)**

| isomer | ΔH relative to the lowest isomer listed (kJ/mol) |
| --- | --- |
| CC(C)(C)[C@H](N[C@@H]1CCNS1)c1cccnc1 | 9.1 |
| CC(C)(C)[C@H](N[C@H]1CCNS1)c1cccnc1 | 0.0 |

**C6H11NO3 (±0.8 kJ/mol)**

| isomer | ΔH relative to the lowest isomer listed (kJ/mol) |
| --- | --- |
| CO[C@H]1C[C@@H](CN)OC1=O | 1.1 |
| CO[C@H]1C[C@H](CN)OC1=O | 0.0 |

**C8H12F4O4S (±1.1 kJ/mol)**

| isomer | ΔH relative to the lowest isomer listed (kJ/mol) |
| --- | --- |
| CCO[C@]1(SC)[C@H](F)[C@]1(OCO)OC(F)(F)F | 11.6 |
| CCO[C@]1(SC)[C@H](F)[C@@]1(OCO)OC(F)(F)F | 9.9 |
| CCO[C@]1(SC)[C@@H](F)[C@]1(OCO)OC(F)(F)F | 7.0 |
| CCO[C@]1(SC)[C@@H](F)[C@@]1(OCO)OC(F)(F)F | 0.0 |

**C10H17ClF2N4O3S (±1.3 kJ/mol)**

| isomer | ΔH relative to the lowest isomer listed (kJ/mol) |
| --- | --- |
| CC(C)(c1nnnn1[C@](F)(CCO)S(C)(=O)=O)[C@H](F)CCl | 1.9 |
| CC(C)(c1nnnn1[C@](F)(CCO)S(C)(=O)=O)[C@@H](F)CCl | 0.0 |